Relaxed molecules, calculated positions (pm). Atoms in the order of the SMILES, hydrogens last

## C[Si](C)(C)c1cccc([SiH3])c1

atom x y z
C1 -274.0 47.7 35.6
Si2 -106.6 128.8 52.7
C3 -84.3 255.0 -83.1
C4 -91.9 211.0 219.7
C5 26.4 -2.5 36.4
C6 118.7 -28.3 138.3
C7 216.8 -126.0 123.7
C8 224.1 -200.1 6.5
C9 133.4 -178.0 -97.9
Si10 140.2 -279.2 -254.0
C11 36.3 -78.9 -80.7
H12 -354.1 121.3 43.5
H13 -283.9 -1.9 -61.0
H14 -289.2 -27.3 113.3
H15 -91.8 208.6 -181.6
H16 13.4 302.9 -76.4
H17 -160.6 332.8 -77.2
H18 -105.3 139.4 300.9
H19 -168.4 288.1 230.6
H20 5.3 258.8 232.4
H21 114.6 28.5 230.3
H22 287.5 -144.0 203.5
H23 301.4 -275.4 -3.8
H24 67.0 -406.6 -238.3
H25 280.5 -310.8 -287.5
H26 78.3 -203.3 -364.5
H27 -33.9 -60.5 -161.6

## C#CCC/C(O)=C/O

atom x y z
C1 -119.1 -191.2 192.0
C2 -37.4 -175.5 104.6
C3 62.4 -151.2 0.4
C4 112.6 -5.7 -0.9
C5 7.5 94.6 -34.5
O6 -95.6 115.8 54.9
C7 9.1 171.4 -143.6
O8 -87.3 263.5 -171.3
H9 -190.7 -207.4 268.7
H10 146.7 -218.3 17.0
H11 19.6 -175.8 -96.7
H12 156.0 17.3 96.7
H13 192.0 2.4 -75.1
H14 -112.2 34.7 104.0
H15 88.3 167.0 -216.5
H16 -151.9 258.2 -100.0

## C/C=C/C=C/C=C\CC(C)=O

atom x y z
C1 174.8 -365.5 -276.8
C2 138.8 -221.1 -265.6
C3 106.7 -159.5 -150.8
C4 72.3 -19.3 -142.1
C5 42.8 44.1 -26.9
C6 9.1 184.8 -20.9
C7 -19.5 255.6 89.7
C8 -24.5 202.7 230.1
C9 -169.6 192.9 275.0
C10 -246.1 72.3 227.1
O11 -220.1 279.0 343.4
H12 275.7 -377.6 -316.8
H13 170.4 -414.8 -179.8
H14 107.3 -417.5 -344.8
H15 139.0 -162.8 -357.2
H16 106.3 -216.4 -58.4
H17 70.9 37.1 -234.9
H18 44.6 -13.1 65.3
H19 7.5 236.8 -116.1
H20 -44.5 360.4 78.6
H21 26.1 271.3 297.9
H22 22.7 104.8 236.8
H23 -351.7 84.0 249.3
H24 -207.8 -16.4 277.7
H25 -230.9 57.9 120.2

## CC1(OC(F)(F)F)OCCO1

atom x y z
C1 -55.0 -60.2 -192.7
C2 -36.1 -20.6 -49.4
O3 41.1 -124.4 20.5
C4 174.3 -114.9 27.2
F5 221.9 -232.3 66.5
F6 231.8 -84.0 -89.3
F7 215.5 -23.7 116.4
O8 25.5 102.1 -36.1
C9 -25.9 164.5 82.4
C10 -129.8 64.6 133.3
O11 -155.7 -15.3 17.8
H12 41.0 -62.2 -243.1
H13 -120.1 12.4 -240.5
H14 -100.4 -158.7 -196.5
H15 -69.8 259.6 53.2
H16 55.0 180.5 153.1
H17 -223.3 110.4 163.9
H18 -90.3 2.2 213.3

## C#CCNC(=O)NBr

atom x y z
C1 127.9 -199.9 -214.4
C2 46.7 -125.9 -165.0
C3 -51.2 -37.5 -102.5
N4 -4.7 3.2 28.9
C5 -68.1 103.6 92.6
O6 -158.3 169.2 44.2
N7 -31.5 127.0 226.5
Br8 144.3 92.0 279.7
H9 199.0 -265.0 -258.9
H10 -147.6 -88.1 -95.5
H11 -66.1 51.7 -163.0
H12 63.4 -53.0 76.6
H13 -54.2 222.6 250.6

## C=C[C@@H](C=O)S(C)(=O)=O

atom x y z
C1 -43.8 201.3 131.4
C2 -16.0 140.5 16.2
C3 -85.0 15.7 -28.5
C4 -84.3 -4.2 -179.2
O5 1.7 42.3 -249.9
S6 -12.1 -133.4 43.7
C7 159.7 -117.4 7.9
O8 -64.7 -244.0 -31.2
O9 -30.4 -127.3 185.4
H10 -118.3 162.3 199.4
H11 8.6 291.1 160.5
H12 59.5 179.0 -51.0
H13 -187.4 9.1 9.3
H14 -165.0 -66.5 -219.9
H15 199.8 -34.0 64.8
H16 204.7 -211.0 40.0
H17 172.9 -103.1 -99.0